## Calculated conformers (gas phase, atoms numbered as in the SMILES, hydrogens last, ±0.4 kJ/mol)

### C=CC[C@H]1C[C@H]1/C=C/c1ccco1

| conformer | shape | relative energy (kJ/mol) |
| --- | --- | --- |
| 1 | C1-C2-C3-C4 -119°; C2-C3-C4-C5 -149°; C5-C6-C7-C8 -148°; C7-C8-C9-C10 -180° | 0.0 |
| 2 | C1-C2-C3-C4 5°; C2-C3-C4-C5 -155°; C5-C6-C7-C8 -18°; C7-C8-C9-C10 180° | 2.7 |
| 3 | C1-C2-C3-C4 -118°; C2-C3-C4-C5 86°; C5-C6-C7-C8 -148°; C7-C8-C9-C10 -180° | 3.0 |
| 4 | C1-C2-C3-C4 -4°; C2-C3-C4-C5 81°; C5-C6-C7-C8 -22°; C7-C8-C9-C10 -180° | 4.7 |

### C=CC[C@H]1C[C@@H]1/C=C\c1ccco1

| conformer | shape | relative energy (kJ/mol) |
| --- | --- | --- |
| 1 | C1-C2-C3-C4 8°; C2-C3-C4-C5 -150°; C5-C6-C7-C8 157°; C7-C8-C9-C10 179° | 0.0 |
| 2 | C1-C2-C3-C4 -121°; C2-C3-C4-C5 -149°; C5-C6-C7-C8 158°; C7-C8-C9-C10 -176° | 1.0 |
| 3 | C1-C2-C3-C4 121°; C2-C3-C4-C5 82°; C5-C6-C7-C8 145°; C7-C8-C9-C10 -179° | 2.0 |
| 4 | C1-C2-C3-C4 -3°; C2-C3-C4-C5 84°; C5-C6-C7-C8 148°; C7-C8-C9-C10 -179° | 2.5 |
| 5 | C1-C2-C3-C4 -120°; C2-C3-C4-C5 -152°; C5-C6-C7-C8 131°; C7-C8-C9-C10 -25° | 4.6 |

### N#C[C@](O)(c1cccc(C(N)=O)c1)[C@H]1CSC[C@@H]1F

| conformer | shape | relative energy (kJ/mol) |
| --- | --- | --- |
| 1 | C2-C3-O4-H20 154°; C2-C3-C5-C6 126°; C8-C9-C10-N11 -23°; C9-C10-N11-H24 -22°; C2-C3-C14-C15 180° | 0.0 |
| 2 | C2-C3-O4-H20 -72°; C2-C3-C5-C6 165°; C8-C9-C10-N11 159°; C9-C10-N11-H24 -21°; C2-C3-C14-C15 -65° | 2.4 |
| 3 | C2-C3-O4-H20 -75°; C2-C3-C5-C6 -14°; C8-C9-C10-N11 -21°; C9-C10-N11-H24 -22°; C2-C3-C14-C15 -64° | 2.7 |
| 4 | C2-C3-O4-H20 -74°; C2-C3-C5-C6 -14°; C8-C9-C10-N11 18°; C9-C10-N11-H24 172°; C2-C3-C14-C15 -65° | 3.5 |
| 5 | C2-C3-O4-H20 -67°; C2-C3-C5-C6 -33°; C8-C9-C10-N11 21°; C9-C10-N11-H24 173°; C2-C3-C14-C15 59° | 5.9 |

### N#C[C@](O)(c1cccc(C(N)=O)c1)[C@@H]1CSC[C@H]1F

| conformer | shape | relative energy (kJ/mol) |
| --- | --- | --- |
| 1 | C2-C3-O4-H20 77°; C2-C3-C5-C6 162°; C8-C9-C10-N11 -161°; C9-C10-N11-H24 20°; C2-C3-C14-C15 66° | 0.0 |
| 2 | C2-C3-O4-H20 76°; C2-C3-C5-C6 -24°; C8-C9-C10-N11 160°; C9-C10-N11-H24 -21°; C2-C3-C14-C15 65° | 0.3 |
| 3 | C2-C3-O4-H20 78°; C2-C3-C5-C6 -17°; C8-C9-C10-N11 23°; C9-C10-N11-H24 172°; C2-C3-C14-C15 66° | 1.8 |
| 4 | C2-C3-O4-H20 77°; C2-C3-C5-C6 155°; C8-C9-C10-N11 -25°; C9-C10-N11-H24 -172°; C2-C3-C14-C15 65° | 2.6 |
| 5 | C2-C3-O4-H20 76°; C2-C3-C5-C6 -26°; C8-C9-C10-N11 -168°; C9-C10-N11-H24 17°; C2-C3-C14-C15 65° | 3.3 |